Isomers (computed, isolated molecules, 298.15 K)

**C3H7NOSi (±0.3 kcal/mol)**

{"isomer": "O=CN1C[C@H]1[SiH3]", "enthalpy_above_the_lowest_of_these_kcal_per_mol": 0.0}
{"isomer": "[SiH3]C1=NOCC1", "enthalpy_above_the_lowest_of_these_kcal_per_mol": 11.1}
{"isomer": "O=C[C@H]1N[C@@H]1[SiH3]", "enthalpy_above_the_lowest_of_these_kcal_per_mol": 3.5}

**C8H17N3O2 (±0.2 kcal/mol)**

{"isomer": "CN[C@H]1CCN[C@@H]1NC(=O)CCO", "enthalpy_above_the_lowest_of_these_kcal_per_mol": 3.9}
{"isomer": "CN[C@H]1CCN[C@H]1NC(=O)CCO", "enthalpy_above_the_lowest_of_these_kcal_per_mol": 0.0}

**C8H15BO3 (±0.2 kcal/mol)**

{"isomer": "C=CO[C@H](/C=C/C(C)C)B(O)O", "enthalpy_above_the_lowest_of_these_kcal_per_mol": 0.0}
{"isomer": "C=CO[C@H](/C=C\\C(C)C)B(O)O", "enthalpy_above_the_lowest_of_these_kcal_per_mol": 0.4}

**C9H16ClN (±0.2 kcal/mol)**

{"isomer": "Cl[C@]12CCCC[C@H]1CCNC2", "enthalpy_above_the_lowest_of_these_kcal_per_mol": 2.2}
{"isomer": "Cl[C@]12CCCC[C@@H]1CCNC2", "enthalpy_above_the_lowest_of_these_kcal_per_mol": 0.0}

**C7H15PSSi (±0.2 kcal/mol)**

{"isomer": "C=C[C@H]([SiH3])S/C=C/P(C)C", "enthalpy_above_the_lowest_of_these_kcal_per_mol": 0.0}
{"isomer": "C=C[C@H]([SiH3])S/C=C\\P(C)C", "enthalpy_above_the_lowest_of_these_kcal_per_mol": 1.1}

**C11H17N2OP (±0.2 kcal/mol)**

{"isomer": "CO/C(Cc1ccncc1)=N\\CP(C)C", "enthalpy_above_the_lowest_of_these_kcal_per_mol": 4.9}
{"isomer": "CO/C(Cc1ccncc1)=N/CP(C)C", "enthalpy_above_the_lowest_of_these_kcal_per_mol": 0.0}

**C8H12O2 (±0.5 kcal/mol)**

{"isomer": "CC#C[C@H](CO)C[C@@H]1CO1", "enthalpy_above_the_lowest_of_these_kcal_per_mol": 50.3}
{"isomer": "C#CC[C@H](CO)CC(C)=O", "enthalpy_above_the_lowest_of_these_kcal_per_mol": 25.8}
{"isomer": "C#CCCOCOCC=C", "enthalpy_above_the_lowest_of_these_kcal_per_mol": 58.7}
{"isomer": "CC#C[C@H](CO)CC(C)=O", "enthalpy_above_the_lowest_of_these_kcal_per_mol": 22.0}
{"isomer": "CC[C@H](CO)c1ccco1", "enthalpy_above_the_lowest_of_these_kcal_per_mol": 0.0}
{"isomer": "C=CCOCOCC#CC", "enthalpy_above_the_lowest_of_these_kcal_per_mol": 57.6}
{"isomer": "C#C[C@H](CO)CCC(C)=O", "enthalpy_above_the_lowest_of_these_kcal_per_mol": 24.2}
{"isomer": "C#CCOCOCC1CC1", "enthalpy_above_the_lowest_of_these_kcal_per_mol": 67.1}
{"isomer": "CC#CC[C@H](CO)[C@@H]1CO1", "enthalpy_above_the_lowest_of_these_kcal_per_mol": 51.8}
{"isomer": "C#CC[C@H](CO)C[C@@H]1CO1", "enthalpy_above_the_lowest_of_these_kcal_per_mol": 54.8}
{"isomer": "C#CC[C@H](C=O)CCOC", "enthalpy_above_the_lowest_of_these_kcal_per_mol": 44.0}
{"isomer": "CCCOCc1ccco1", "enthalpy_above_the_lowest_of_these_kcal_per_mol": 11.1}

**C6H7F6NOS (±0.2 kcal/mol)**

{"isomer": "N[C@]1(C(F)(F)F)SCC[C@@H]1OC(F)(F)F", "enthalpy_above_the_lowest_of_these_kcal_per_mol": 0.0}
{"isomer": "N[C@]1(C(F)(F)F)SCC[C@H]1OC(F)(F)F", "enthalpy_above_the_lowest_of_these_kcal_per_mol": 1.5}